**Reaction enthalpies from bond strengths, calculated (isolated molecules, 298.15 K, bond dissociation enthalpies in kJ/mol, ±2 kJ/mol)**

FC#Cn1nnc(Cl)n1 + water, O → OC#CF + Clc1nn[nH]n1: ΔH 29.7 kJ/mol
  broken: C-N in FC#Cn1nnc(Cl)n1 477.9, O-H in water, O 496.4
  formed: C-O in OC#CF 491.0, N-H in Clc1nn[nH]n1 453.6